**Conformers, calculated (isolated molecules, atoms numbered as in the SMILES, hydrogens last, ±0.1 kcal/mol)**

C=C[C@H](N/C=C\c1ccc(C#N)cc1)C(=C)C:

{"conformer": "1", "shape": "C1-C2-C3-N4 -8°; C2-C3-N4-C5 175°; C3-N4-C5-C6 152°; C5-C6-C7-C8 -149°; C2-C3-C15-C16 -109°", "relative_energy_kcal_per_mol": 0.00}
{"conformer": "2", "shape": "C1-C2-C3-N4 -123°; C2-C3-N4-C5 178°; C3-N4-C5-C6 -158°; C5-C6-C7-C8 -29°; C2-C3-C15-C16 -117°", "relative_energy_kcal_per_mol": 0.49}
{"conformer": "3", "shape": "C1-C2-C3-N4 4°; C2-C3-N4-C5 -73°; C3-N4-C5-C6 159°; C5-C6-C7-C8 -152°; C2-C3-C15-C16 12°", "relative_energy_kcal_per_mol": 0.66}
{"conformer": "4", "shape": "C1-C2-C3-N4 -127°; C2-C3-N4-C5 61°; C3-N4-C5-C6 157°; C5-C6-C7-C8 -153°; C2-C3-C15-C16 -125°", "relative_energy_kcal_per_mol": 0.80}
{"conformer": "5", "shape": "C1-C2-C3-N4 -2°; C2-C3-N4-C5 -80°; C3-N4-C5-C6 -160°; C5-C6-C7-C8 -31°; C2-C3-C15-C16 11°", "relative_energy_kcal_per_mol": 1.42}

C=C[C@H](N/C=C/c1ccc(C#N)cc1)C(N)=O:

{"conformer": "1", "shape": "C1-C2-C3-N4 -126°; C2-C3-N4-C5 165°; C3-N4-C5-C6 15°; C5-C6-C7-C8 169°; C2-C3-C15-N16 86°", "relative_energy_kcal_per_mol": 0.00}
{"conformer": "2", "shape": "C1-C2-C3-N4 -124°; C2-C3-N4-C5 73°; C3-N4-C5-C6 155°; C5-C6-C7-C8 167°; C2-C3-C15-N16 -42°", "relative_energy_kcal_per_mol": 0.13}
{"conformer": "3", "shape": "C1-C2-C3-N4 11°; C2-C3-N4-C5 165°; C3-N4-C5-C6 16°; C5-C6-C7-C8 -179°; C2-C3-C15-N16 94°", "relative_energy_kcal_per_mol": 0.16}
{"conformer": "4", "shape": "C1-C2-C3-N4 -14°; C2-C3-N4-C5 -62°; C3-N4-C5-C6 -12°; C5-C6-C7-C8 15°; C2-C3-C15-N16 165°", "relative_energy_kcal_per_mol": 1.67}

C=C[C@H](N/C=C\c1ccc(C#N)cc1)C(N)=O:

{"conformer": "1", "shape": "C1-C2-C3-N4 -123°; C2-C3-N4-C5 51°; C3-N4-C5-C6 -169°; C5-C6-C7-C8 -26°; C2-C3-C15-N16 -62°", "relative_energy_kcal_per_mol": 0.00}
{"conformer": "2", "shape": "C1-C2-C3-N4 9°; C2-C3-N4-C5 167°; C3-N4-C5-C6 -155°; C5-C6-C7-C8 -31°; C2-C3-C15-N16 101°", "relative_energy_kcal_per_mol": 0.50}
{"conformer": "3", "shape": "C1-C2-C3-N4 -127°; C2-C3-N4-C5 169°; C3-N4-C5-C6 -154°; C5-C6-C7-C8 -31°; C2-C3-C15-N16 88°", "relative_energy_kcal_per_mol": 0.85}
{"conformer": "4", "shape": "C1-C2-C3-N4 -14°; C2-C3-N4-C5 -58°; C3-N4-C5-C6 160°; C5-C6-C7-C8 -151°; C2-C3-C15-N16 152°", "relative_energy_kcal_per_mol": 0.92}
{"conformer": "5", "shape": "C1-C2-C3-N4 -14°; C2-C3-N4-C5 -58°; C3-N4-C5-C6 157°; C5-C6-C7-C8 -149°; C2-C3-C15-N16 154°", "relative_energy_kcal_per_mol": 0.92}

C=C[C@H](N/C=C/c1ccc(C#N)cc1)C1CC1:

{"conformer": "1", "shape": "C1-C2-C3-N4 -135°; C2-C3-N4-C5 76°; C3-N4-C5-C6 -13°; C5-C6-C7-C8 -175°; C2-C3-C15-C16 -87°", "relative_energy_kcal_per_mol": 0.00}
{"conformer": "2", "shape": "C1-C2-C3-N4 -121°; C2-C3-N4-C5 64°; C3-N4-C5-C6 150°; C5-C6-C7-C8 167°; C2-C3-C15-C16 -88°", "relative_energy_kcal_per_mol": 0.34}
{"conformer": "3", "shape": "C1-C2-C3-N4 -132°; C2-C3-N4-C5 68°; C3-N4-C5-C6 8°; C5-C6-C7-C8 -18°; C2-C3-C15-C16 38°", "relative_energy_kcal_per_mol": 0.75}
{"conformer": "4", "shape": "C1-C2-C3-N4 -119°; C2-C3-N4-C5 -175°; C3-N4-C5-C6 -150°; C5-C6-C7-C8 -169°; C2-C3-C15-C16 -77°", "relative_energy_kcal_per_mol": 1.17}
{"conformer": "5", "shape": "C1-C2-C3-N4 134°; C2-C3-N4-C5 -60°; C3-N4-C5-C6 -148°; C5-C6-C7-C8 9°; C2-C3-C15-C16 -86°", "relative_energy_kcal_per_mol": 1.25}

C=C[C@H](N/C=C\c1ccc(C#N)cc1)C1CC1:

{"conformer": "1", "shape": "C1-C2-C3-N4 10°; C2-C3-N4-C5 74°; C3-N4-C5-C6 158°; C5-C6-C7-C8 28°; C2-C3-C15-C16 -157°", "relative_energy_kcal_per_mol": 0.00}
{"conformer": "2", "shape": "C1-C2-C3-N4 -123°; C2-C3-N4-C5 62°; C3-N4-C5-C6 -158°; C5-C6-C7-C8 -30°; C2-C3-C15-C16 41°", "relative_energy_kcal_per_mol": 0.72}
{"conformer": "3", "shape": "C1-C2-C3-N4 -117°; C2-C3-N4-C5 -178°; C3-N4-C5-C6 -156°; C5-C6-C7-C8 -30°; C2-C3-C15-C16 -76°", "relative_energy_kcal_per_mol": 0.74}

C=C[C@H](N/C=C/c1ccc(C#N)cc1)S(C)(=O)=O:

{"conformer": "1", "shape": "C1-C2-C3-N4 -159°; C2-C3-N4-C5 70°; C3-N4-C5-C6 -9°; C5-C6-C7-C8 -161°; C2-C3-S15-C16 48°; hydrogen bond N4-H···O18 2.21 Å", "relative_energy_kcal_per_mol": 0.00}
{"conformer": "2", "shape": "C1-C2-C3-N4 -135°; C2-C3-N4-C5 73°; C3-N4-C5-C6 10°; C5-C6-C7-C8 162°; C2-C3-S15-C16 -171°", "relative_energy_kcal_per_mol": 0.17}
{"conformer": "3", "shape": "C1-C2-C3-N4 -142°; C2-C3-N4-C5 59°; C3-N4-C5-C6 148°; C5-C6-C7-C8 -12°; C2-C3-S15-C16 50°; hydrogen bond N4-H···O18 2.28 Å", "relative_energy_kcal_per_mol": 0.58}
{"conformer": "4", "shape": "C1-C2-C3-N4 14°; C2-C3-N4-C5 159°; C3-N4-C5-C6 -150°; C5-C6-C7-C8 -164°; C2-C3-S15-C16 66°", "relative_energy_kcal_per_mol": 0.79}
{"conformer": "5", "shape": "C1-C2-C3-N4 -15°; C2-C3-N4-C5 139°; C3-N4-C5-C6 21°; C5-C6-C7-C8 -160°; C2-C3-S15-C16 71°", "relative_energy_kcal_per_mol": 0.99}